**Enthalpies of homolysis (computed, gas phase, 298.15 K, some bonds left out, ±2 kJ/mol)**

CP(C)CC(O)(O)C#N

| bond | radicals formed | enthalpy of homolysis (kJ/mol) |
| --- | --- | --- |
| C-P | methyl radical ([CH3]) + C[P]CC(O)(O)C#N | 319 |
| C-P | C[P]C + [CH2]C(O)(O)C#N | 323 |
| C-C | [CH2]P(C)C + N#C[C](O)O | 331 |
| C-O | CP(C)C[C](O)C#N + hydroxyl radical ([OH]) | 368 |
| C-C | CP(C)C[C](O)O + [C]#N | 466 |
| C-H | [CH2]P(C)CC(O)(O)C#N + hydrogen atom ([H]) | 411 |
| C-H | CP(C)[CH]C(O)(O)C#N + hydrogen atom ([H]) | 411 |
| O-H | CP(C)CC([O])(O)C#N + hydrogen atom ([H]) | 460 |

CS(=O)(=O)C(O)(C#N)CN

| bond | radicals formed | enthalpy of homolysis (kJ/mol) |
| --- | --- | --- |
| C-S | C[S](=O)=O + N#C[C](O)CN | 237 |
| C-O | CS(=O)(=O)[C](C#N)CN + hydroxyl radical ([OH]) | 381 |
| C-C | CS(=O)(=O)[C](O)CN + [C]#N | 460 |
| C-C | CS(=O)(=O)[C](O)C#N + [CH2]N | 322 |
| C-N | [CH2]C(O)(C#N)S(C)(=O)=O + amino radical ([NH2]) | 385 |
| C-H | [CH2]S(=O)(=O)C(O)(C#N)CN + hydrogen atom ([H]) | 441 |
| O-H | CS(=O)(=O)C([O])(C#N)CN + hydrogen atom ([H]) | 444 |
| C-H | CS(=O)(=O)C(O)(C#N)[CH]N + hydrogen atom ([H]) | 395 |
| N-H | CS(=O)(=O)C(O)(C#N)C[NH] + hydrogen atom ([H]) | 436 |

CS(=O)(=O)CC(O)(C#N)S(C)(=O)=O

| bond | radicals formed | enthalpy of homolysis (kJ/mol) |
| --- | --- | --- |
| C-S | methyl radical ([CH3]) + CS(=O)(=O)C(O)(C#N)C[S](=O)=O | 312 |
| C-S | C[S](=O)=O + [CH2]C(O)(C#N)S(C)(=O)=O | 300 |
| C-C | [CH2]S(C)(=O)=O + CS(=O)(=O)[C](O)C#N | 338 |
| C-O | CS(=O)(=O)C[C](C#N)S(C)(=O)=O + hydroxyl radical ([OH]) | 364 |
| C-C | CS(=O)(=O)C[C](O)S(C)(=O)=O + [C]#N | 430 |
| C-S | CS(=O)(=O)C[C](O)C#N + C[S](=O)=O | 217 |
| C-S | CS(=O)(=O)CC(O)(C#N)[S](=O)=O + methyl radical ([CH3]) | 314 |
| C-H | [CH2]S(=O)(=O)CC(O)(C#N)S(C)(=O)=O + hydrogen atom ([H]) | 439 |
| C-H | CS(=O)(=O)[CH]C(O)(C#N)S(C)(=O)=O + hydrogen atom ([H]) | 424 |
| C-H | [CH2]S(=O)(=O)C(O)(C#N)CS(C)(=O)=O + hydrogen atom ([H]) | 441 |

CS(=O)(=O)CC(O)(C#N)c1ccc(Cl)cc1

| bond | radicals formed | enthalpy of homolysis (kJ/mol) |
| --- | --- | --- |
| C-S | methyl radical ([CH3]) + N#CC(O)(C[S](=O)=O)c1ccc(Cl)cc1 | 310 |
| C-S | C[S](=O)=O + [CH2]C(O)(C#N)c1ccc(Cl)cc1 | 311 |
| C-C | [CH2]S(C)(=O)=O + N#C[C](O)c1ccc(Cl)cc1 | 299 |
| C-O | CS(=O)(=O)C[C](C#N)c1ccc(Cl)cc1 + hydroxyl radical ([OH]) | 317 |
| C-C | CS(=O)(=O)C[C](O)c1ccc(Cl)cc1 + [C]#N | 405 |
| C-C | CS(=O)(=O)C[C](O)C#N + Clc1cc[c]cc1 | 370 |
| C-Cl | CS(=O)(=O)CC(O)(C#N)c1cc[c]cc1 + chlorine atom ([Cl]) | 405 |
| C-H | [CH2]S(=O)(=O)CC(O)(C#N)c1ccc(Cl)cc1 + hydrogen atom ([H]) | 439 |
| C-H | CS(=O)(=O)[CH]C(O)(C#N)c1ccc(Cl)cc1 + hydrogen atom ([H]) | 432 |
| O-H | CS(=O)(=O)CC([O])(C#N)c1ccc(Cl)cc1 + hydrogen atom ([H]) | 474 |
| C-H | CS(=O)(=O)CC(O)(C#N)c1[c]cc(Cl)cc1 + hydrogen atom ([H]) | 473 |
| C-H | CS(=O)(=O)CC(O)(C#N)c1c[c]c(Cl)cc1 + hydrogen atom ([H]) | 480 |

CS(=O)(=O)CC(O)(C#N)c1ccc([N+](=O)[O-])cc1

| bond | radicals formed | enthalpy of homolysis (kJ/mol) |
| --- | --- | --- |
| C-S | methyl radical ([CH3]) + N#CC(O)(C[S](=O)=O)c1ccc([N+](=O)[O-])cc1 | 311 |
| C-S | C[S](=O)=O + [CH2]C(O)(C#N)c1ccc([N+](=O)[O-])cc1 | 309 |
| C-C | [CH2]S(C)(=O)=O + N#C[C](O)c1ccc([N+](=O)[O-])cc1 | 296 |
| C-O | CS(=O)(=O)C[C](C#N)c1ccc([N+](=O)[O-])cc1 + hydroxyl radical ([OH]) | 319 |
| C-C | CS(=O)(=O)C[C](O)c1ccc([N+](=O)[O-])cc1 + [C]#N | 396 |
| C-C | CS(=O)(=O)C[C](O)C#N + O=[N+]([O-])c1cc[c]cc1 | 366 |
| C-H | [CH2]S(=O)(=O)CC(O)(C#N)c1ccc([N+](=O)[O-])cc1 + hydrogen atom ([H]) | 439 |
| C-H | CS(=O)(=O)[CH]C(O)(C#N)c1ccc([N+](=O)[O-])cc1 + hydrogen atom ([H]) | 432 |
| O-H | CS(=O)(=O)CC([O])(C#N)c1ccc([N+](=O)[O-])cc1 + hydrogen atom ([H]) | 478 |
| C-H | CS(=O)(=O)CC(O)(C#N)c1[c]cc([N+](=O)[O-])cc1 + hydrogen atom ([H]) | 476 |
| C-H | CS(=O)(=O)CC(O)(C#N)c1c[c]c([N+](=O)[O-])cc1 + hydrogen atom ([H]) | 485 |
| C-N | CS(=O)(=O)CC(O)(C#N)c1cc[c]cc1 + O=[N+][O-] | 304 |

CS(=O)C(C)(O)C#N

| bond | radicals formed | enthalpy of homolysis (kJ/mol) |
| --- | --- | --- |
| C-S | methyl radical ([CH3]) + CC(O)(C#N)[S]=O | 244 |
| C-S | C[S]=O + C[C](O)C#N | 175 |
| C-C | CS(=O)[C](O)C#N + methyl radical ([CH3]) | 333 |
| C-O | C[C](C#N)S(C)=O + hydroxyl radical ([OH]) | 368 |
| C-C | C[C](O)S(C)=O + [C]#N | 454 |
| C-H | [CH2]S(=O)C(C)(O)C#N + hydrogen atom ([H]) | 428 |
| C-H | [CH2]C(O)(C#N)S(C)=O + hydrogen atom ([H]) | 430 |

CS(=O)C(O)(C#N)CC1CCC1

| bond | radicals formed | enthalpy of homolysis (kJ/mol) |
| --- | --- | --- |
| C-S | methyl radical ([CH3]) + N#CC(O)(CC1CCC1)[S]=O | 244 |
| C-S | C[S]=O + N#C[C](O)CC1CCC1 | 177 |
| C-O | CS(=O)[C](C#N)CC1CCC1 + hydroxyl radical ([OH]) | 365 |
| C-C | CS(=O)[C](O)CC1CCC1 + [C]#N | 457 |
| C-C | CS(=O)[C](O)C#N + [CH2]C1CCC1 | 329 |
| C-C | [CH2]C(O)(C#N)S(C)=O + [CH]1CCC1 | 385 |
| C-H | [CH2]S(=O)C(O)(C#N)CC1CCC1 + hydrogen atom ([H]) | 428 |
| C-H | CS(=O)C(O)(C#N)[CH]C1CCC1 + hydrogen atom ([H]) | 411 |
| C-H | CS(=O)C(O)(C#N)C[C]1CCC1 + hydrogen atom ([H]) | 409 |
| C-H | CS(=O)C(O)(C#N)CC1[CH]CC1 + hydrogen atom ([H]) | 421 |
| C-H | CS(=O)C(O)(C#N)CC1C[CH]C1 + hydrogen atom ([H]) | 420 |

CS(=O)CC(O)(C#N)S(C)=O

| bond | radicals formed | enthalpy of homolysis (kJ/mol) |
| --- | --- | --- |
| C-S | methyl radical ([CH3]) + CS(=O)C(O)(C#N)C[S]=O | 238 |
| C-S | C[S]=O + [CH2]C(O)(C#N)S(C)=O | 224 |
| C-C | [CH2]S(C)=O + CS(=O)[C](O)C#N | 325 |
| C-O | CS(=O)C[C](C#N)S(C)=O + hydroxyl radical ([OH]) | 365 |
| C-C | CS(=O)C[C](O)S(C)=O + [C]#N | 436 |
| C-S | CS(=O)C[C](O)C#N + C[S]=O | 152 |
| C-S | CS(=O)CC(O)(C#N)[S]=O + methyl radical ([CH3]) | 240 |
| C-H | [CH2]S(=O)CC(O)(C#N)S(C)=O + hydrogen atom ([H]) | 424 |
| C-H | CS(=O)[CH]C(O)(C#N)S(C)=O + hydrogen atom ([H]) | 416 |
| C-H | [CH2]S(=O)C(O)(C#N)CS(C)=O + hydrogen atom ([H]) | 428 |